Tautomers (calculated, isolated molecules, 298.15 K, from a machine-learned potential, ±0.016 eV)

tautomer A	tautomer B	ΔH (A to B) (eV)	ΔG (A to B) (eV)
CC(=O)NCCC=S	CC(=O)NCC=CS	-0.060	-0.038
C=C(O)NCCC=S	CC(=O)NCC=CS	-1.169	-1.169
CC(O)=NCC=CS	CC(=O)NCC=CS	-0.630	-0.605
C=C(O)NCC=CS	CC(=O)NCC=CS	-1.096	-1.105
C=CC=O	C=C=CO	1.071	1.056